Molecules relaxed and distorted: calculated positions (pm); atoms in the order of the SMILES, hydrogens last

O=[N+]([O-])/C=C/C=C\C=C/CF:

Relaxed:
19
positions
O 368.1 122.5 -157.0
N 295.7 140.1 -253.9
O 333.0 181.2 -363.2
C 154.1 111.0 -242.4
C 103.6 63.7 -128.0
C -36.6 32.6 -113.7
C -94.8 -16.3 -1.9
C -27.1 -46.7 122.5
C -85.8 -93.9 233.7
C -230.6 -123.0 252.6
F -244.2 -249.8 307.9
H 100.3 131.1 -333.5
H 172.3 48.9 -46.0
H -99.2 49.9 -200.3
H -201.3 -34.6 -6.7
H 79.7 -29.8 126.6
H -24.4 -113.0 320.9
H -275.6 -52.6 322.7
H -287.2 -121.5 159.8

55 zJ higher:
19
positions
O 375.5 120.8 -147.3
N 295.7 140.1 -253.9
O 333.0 181.2 -363.2
C 154.1 111.0 -242.4
C 103.6 63.7 -128.0
C -36.6 32.6 -113.7
C -94.8 -16.3 -1.9
C -27.1 -46.7 122.5
C -85.8 -93.9 233.7
C -230.6 -123.0 252.6
F -244.2 -249.8 307.9
H 100.3 131.1 -333.5
H 172.3 48.9 -46.0
H -99.2 49.9 -200.3
H -201.3 -34.6 -6.7
H 79.7 -29.8 126.6
H -24.4 -113.0 320.9
H -275.6 -52.6 322.7
H -287.2 -121.5 159.8

CO[C@@](O)(CS(C)(=O)=O)N(C)C:

1151 zJ higher:
27
positions
C -230.9 59.7 97.0
O -91.3 39.5 99.4
C -28.1 15.7 -35.9
O -81.5 105.6 -132.4
C 114.7 -2.1 -7.2
S 201.0 137.6 39.3
C 157.2 167.1 206.2
O 125.7 265.8 -21.1
O 337.0 136.6 11.1
N -104.3 -112.8 -103.8
C -56.1 -137.7 -228.9
C -77.7 -226.6 0.1
H -273.8 -53.1 87.4
H -267.3 114.4 25.9
H -250.5 84.4 198.7
H -24.5 188.0 -101.3
H 146.8 -72.4 45.4
H 159.2 -3.1 -112.8
H 225.3 63.3 260.9
H 69.2 165.0 220.5
H 215.7 247.1 241.3
H -133.8 -219.3 -270.3
H -84.7 -53.0 -294.9
H 31.0 -163.5 -242.9
H -89.2 -203.9 104.0
H -132.8 -307.4 -45.4
H 41.3 -257.3 -24.7

Relaxed:
27
positions
C -225.6 47.5 98.5
O -83.8 34.9 91.1
C -34.4 12.5 -38.7
O -71.4 112.7 -127.0
C 118.6 6.4 -21.7
S 197.7 154.9 36.5
C 169.5 159.7 210.3
O 129.6 267.5 -22.6
O 338.5 139.3 14.7
N -90.0 -110.0 -91.4
C -59.2 -136.4 -231.1
C -64.3 -226.9 -9.2
H -274.3 -48.3 80.8
H -261.4 120.0 25.7
H -247.0 82.0 199.1
H -18.8 191.2 -105.1
H 147.6 -73.2 46.5
H 165.8 -10.8 -118.4
H 218.6 74.3 256.1
H 62.6 158.9 228.4
H 215.3 252.4 243.9
H -120.2 -220.3 -264.0
H -83.2 -49.7 -291.4
H 46.1 -163.4 -247.1
H -83.6 -204.2 95.3
H -131.5 -306.7 -40.4
H 38.6 -264.5 -18.8